# Enthalpies of isomers, computed (gas phase, 298.15 K, ±0.3 kcal/mol)

## C13H23N3O2S

isomer,ΔH relative to the lowest isomer listed (kcal/mol)
C[C@H](CCC[C@H]1NCC[C@@H]1CCO)Oc1csnn1,3.7
C[C@H](CCC[C@@H]1NCC[C@@H]1CCO)Oc1csnn1,4.1
C[C@H](CCC[C@H]1NCC[C@H]1CCO)Oc1csnn1,5.6
C[C@H](CCC[C@@H]1NCC[C@H]1CCO)Oc1csnn1,0.0

## C15H24N8S

isomer,ΔH relative to the lowest isomer listed (kcal/mol)
S[C@]12CCN[C@@]1(/C=N/c1nnc[nH]1)[C@H](C/N=N/C1CCNCC1)C2,0.0
S[C@]12CCN[C@]1(/C=N\c1nnc[nH]1)[C@@H](C/N=N/C1CCNCC1)C2,36.8
S[C@]12CCN[C@]1(/C=N/c1nnc[nH]1)[C@@H](C/N=N/C1CCNCC1)C2,32.8